## Geometry and vibrations, calculated (isolated molecules, Å, at the energy minimum)

### OC[C@@H]1CC[C@@H](c2ccccc2)CC1, C13H18O

32
OC[C@@H]1CC[C@@H](c2ccccc2)CC1
H -2.839 4.983 -0.401
H 2.230 -1.364 -0.825
H 2.152 -3.826 -0.947
C -0.563 0.134 0.245
H 0.211 -0.031 -1.756
H -0.497 -2.606 -0.280
C 0.798 0.214 0.941
C 0.183 -1.997 -0.886
C -1.163 3.725 -0.876
C 1.403 -1.171 1.140
C -3.008 3.041 0.501
H -1.228 -0.455 0.887
H 1.475 0.822 0.333
C 1.536 -1.918 -0.183
H -3.955 3.254 0.977
C -2.383 4.012 -0.271
H -1.403 -0.692 -1.565
C -1.194 1.491 0.064
H 0.690 0.725 1.899
C -0.576 2.477 -0.709
O 3.411 -3.183 0.573
C -0.426 -0.614 -1.085
H 0.758 -1.755 1.806
H 2.377 -1.099 1.621
H -2.908 1.040 1.268
H 1.454 -3.876 0.683
H 0.373 2.268 -1.186
C 2.109 -3.305 0.014
C -2.415 1.793 0.665
H -0.668 4.474 -1.478
H 3.778 -4.061 0.680
H 0.288 -2.502 -1.849

Frequencies (harmonic, cm-1): 35, 50, 84, 113, 165, 200, 228, 244, 254, 295, 303, 404, 411, 440, 456, 479, 529, 547, 628, 644, 712, 771, 788, 801, 838, 858, 898, 912, 926, 958, 981, 987, 1000, 1004, 1019, 1044, 1052, 1069, 1078, 1093, 1112, 1122, 1148, 1171, 1175, 1200, 1220, 1233, 1248, 1264, 1274, 1297, 1315, 1326, 1334, 1344, 1350, 1364, 1376, 1391, 1405, 1411, 1458, 1485, 1487, 1490, 1495, 1505, 1524, 1533, 1631, 1653, 2988, 3001, 3004, 3006, 3016, 3022, 3027, 3034, 3063, 3075, 3078, 3099, 3168, 3172, 3185, 3193, 3206, 3861
Zero-point energy: 747 kJ/mol
Entropy at 298.15 K (vibrations below 60 cm^-1 counted as 60): 468.0 J/(mol K)
Rotational constants (GHz): 2.239, 0.283, 0.280

### C#Cc1ncccc1C=C, C9H7N

17
C#Cc1ncccc1C=C
C -0.950 0.473 -0.394
C 1.116 2.069 0.364
C 1.294 0.698 0.389
C -0.114 2.572 -0.051
H -0.356 -2.147 -0.564
H 2.246 0.276 0.679
N -1.131 1.803 -0.428
H -0.289 3.639 -0.090
H 1.309 -3.368 0.686
C 0.246 -0.145 0.014
C -3.010 -1.004 -1.141
C -2.074 -0.322 -0.802
C 1.279 -2.290 0.730
C 0.369 -1.607 0.029
H 1.999 -1.802 1.372
H -3.845 -1.588 -1.440
H 1.912 2.741 0.646

Frequencies (harmonic, cm-1): 65, 110, 142, 205, 243, 353, 409, 438, 477, 558, 581, 591, 643, 662, 672, 729, 792, 827, 849, 935, 966, 999, 1021, 1046, 1085, 1114, 1185, 1253, 1270, 1306, 1333, 1437, 1470, 1489, 1600, 1630, 1678, 2168, 3154, 3179, 3183, 3194, 3212, 3247, 3462
Zero-point energy: 341 kJ/mol
Entropy at 298.15 K (vibrations below 60 cm^-1 counted as 60): 385.1 J/(mol K)
Rotational constants (GHz): 1.671, 1.505, 0.795

### CP(C)[C@H]1[C@H]2CCNC[C@@H]2CC[C@H]1NN, C11H24N3P

39
CP(C)[C@H]1[C@H]2CCNC[C@@H]2CC[C@H]1NN
C 0.576 1.135 -2.948
C 2.118 0.638 0.569
H -2.590 -1.116 1.930
C -0.116 -0.534 0.505
H -3.366 0.453 2.210
H -1.256 1.953 -3.248
C -1.571 -0.236 -1.615
H 1.772 -1.429 0.188
H 2.527 1.904 -1.135
N 1.611 -1.043 2.249
H -1.020 -0.928 -3.577
H -1.398 1.175 3.745
H -0.585 -1.498 0.720
H 1.775 -3.066 2.217
C -0.167 -0.285 -1.020
H -2.120 0.609 -1.188
C 1.370 -0.654 0.866
C 0.604 0.977 -1.428
H 3.162 0.541 0.880
H -0.700 -0.444 3.519
H 0.349 -1.138 -1.487
H 2.613 -1.014 2.407
H -2.122 -1.147 -1.364
H 2.594 0.182 -1.472
H 1.079 2.059 -3.238
H 0.956 -2.445 3.492
C 2.041 0.950 -0.920
H 1.682 1.452 1.154
H 0.091 1.837 -0.980
C -1.506 -0.056 -3.129
H 1.141 0.310 -3.395
N -0.755 1.124 -3.542
H 0.327 0.989 3.388
N 1.106 -2.355 2.497
H -3.220 -0.170 0.569
P -1.109 0.777 1.413
H -2.509 0.006 -3.553
C -2.722 -0.108 1.532
C -0.663 0.592 3.186

Frequencies (harmonic, cm-1): 46, 65, 99, 105, 160, 167, 194, 198, 206, 243, 250, 254, 269, 289, 299, 304, 340, 359, 373, 433, 474, 498, 533, 541, 563, 647, 691, 703, 720, 791, 805, 823, 838, 861, 865, 892, 911, 914, 929, 945, 973, 984, 991, 1021, 1030, 1051, 1065, 1093, 1101, 1127, 1142, 1155, 1163, 1179, 1199, 1211, 1239, 1250, 1281, 1294, 1307, 1310, 1315, 1320, 1332, 1335, 1346, 1358, 1366, 1384, 1391, 1393, 1400, 1409, 1418, 1458, 1465, 1474, 1482, 1483, 1488, 1491, 1497, 1499, 1502, 1504, 1669, 2890, 2954, 3001, 3003, 3011, 3017, 3019, 3020, 3025, 3030, 3039, 3060, 3063, 3069, 3073, 3085, 3106, 3111, 3146, 3156, 3442, 3462, 3504, 3572
Zero-point energy: 929 kJ/mol
Entropy at 298.15 K (vibrations below 60 cm^-1 counted as 60): 522.0 J/(mol K)
Rotational constants (GHz): 0.781, 0.407, 0.329